Tautomeric equilibria (calculated, isolated molecules, 298.15 K, ±1.4 kJ/mol)

tautomer A: tautomer B; ΔH (A to B) (kJ/mol); ΔG (A to B) (kJ/mol); B at equilibrium (%)
2-aminopyridine (Nc1ccccn1): N=c1cccc[nH]1; 56.9; 56.8; <1